Conformers (calculated, gas phase, atoms numbered as in the SMILES, hydrogens last, machine-learned potential, ±0.1 kcal/mol):

**OC/C=C(/O)C[SiH3]**

conformer,shape,ΔE (kcal/mol)
1,H8-O1-C2-C3 -53°; O1-C2-C3-C4 106°; C3-C4-O5-H12 1°; C3-C4-C6-Si7 -93°,0.00
2,H8-O1-C2-C3 -47°; O1-C2-C3-C4 113°; C3-C4-O5-H12 -1°; C3-C4-C6-Si7 96°,0.12
3,H8-O1-C2-C3 44°; O1-C2-C3-C4 73°; C3-C4-O5-H12 -3°; C3-C4-C6-Si7 93°,0.62
4,H8-O1-C2-C3 169°; O1-C2-C3-C4 113°; C3-C4-O5-H12 4°; C3-C4-C6-Si7 -88°,1.61

**OC/C=C(\O)C[SiH3]**

conformer,shape,ΔE (kcal/mol)
1,H8-O1-C2-C3 61°; O1-C2-C3-C4 42°; C3-C4-O5-H12 -13°; C3-C4-C6-Si7 -118°; hydrogen bond O5-H···O1 1.89 Å,0.00
2,H8-O1-C2-C3 -61°; O1-C2-C3-C4 -42°; C3-C4-O5-H12 12°; C3-C4-C6-Si7 -100°; hydrogen bond O5-H···O1 1.90 Å,0.08
3,H8-O1-C2-C3 -168°; O1-C2-C3-C4 25°; C3-C4-O5-H12 -8°; C3-C4-C6-Si7 -120°; hydrogen bond O5-H···O1 1.82 Å,1.03
4,H8-O1-C2-C3 -41°; O1-C2-C3-C4 110°; C3-C4-O5-H12 2°; C3-C4-C6-Si7 113°,3.50
5,H8-O1-C2-C3 -42°; O1-C2-C3-C4 112°; C3-C4-O5-H12 0°; C3-C4-C6-Si7 -107°,3.55

**OC/C=C(\O)Cc1ccc(Cl)cc1**

conformer,shape,ΔE (kcal/mol)
1,H14-O1-C2-C3 62°; O1-C2-C3-C4 40°; C3-C4-O5-H18 -12°; C3-C4-C6-C7 -3°; C4-C6-C7-C8 92°; hydrogen bond O5-H···O1 1.89 Å,0.00
2,H14-O1-C2-C3 169°; O1-C2-C3-C4 -22°; C3-C4-O5-H18 7°; C3-C4-C6-C7 2°; C4-C6-C7-C8 89°; hydrogen bond O5-H···O1 1.81 Å,0.79
3,H14-O1-C2-C3 -178°; O1-C2-C3-C4 2°; C3-C4-O5-H18 0°; C3-C4-C6-C7 -1°; C4-C6-C7-C8 90°; hydrogen bond O5-H···O1 1.81 Å,0.89
4,H14-O1-C2-C3 178°; O1-C2-C3-C4 -2°; C3-C4-O5-H18 -1°; C3-C4-C6-C7 112°; C4-C6-C7-C8 87°; hydrogen bond O5-H···O1 1.81 Å,1.44
5,H14-O1-C2-C3 178°; O1-C2-C3-C4 -3°; C3-C4-O5-H18 0°; C3-C4-C6-C7 114°; C4-C6-C7-C8 -75°; hydrogen bond O5-H···O1 1.82 Å,1.54

**OC/C=C(/O)Cc1ccncc1**

conformer,shape,ΔE (kcal/mol)
1,H13-O1-C2-C3 51°; O1-C2-C3-C4 -100°; C3-C4-O5-H17 -3°; C3-C4-C6-C7 88°; C4-C6-C7-C8 74°,0.00
2,H13-O1-C2-C3 -42°; O1-C2-C3-C4 -69°; C3-C4-O5-H17 -2°; C3-C4-C6-C7 110°; C4-C6-C7-C8 -98°,0.31
3,H13-O1-C2-C3 -50°; O1-C2-C3-C4 118°; C3-C4-O5-H17 -3°; C3-C4-C6-C7 100°; C4-C6-C7-C8 -109°,0.52
4,H13-O1-C2-C3 48°; O1-C2-C3-C4 72°; C3-C4-O5-H17 -4°; C3-C4-C6-C7 98°; C4-C6-C7-C8 65°,1.10
5,H13-O1-C2-C3 46°; O1-C2-C3-C4 72°; C3-C4-O5-H17 -5°; C3-C4-C6-C7 105°; C4-C6-C7-C8 -105°,1.14

**OCC/C(O)=C/C1CCC1**

conformer,shape,ΔE (kcal/mol)
1,H11-O1-C2-C3 -169°; O1-C2-C3-C4 68°; C2-C3-C4-O5 -58°; C3-C4-O5-H16 16°; C4-C6-C7-C8 -128°; hydrogen bond O5-H···O1 1.91 Å,0.00
2,H11-O1-C2-C3 -75°; O1-C2-C3-C4 -66°; C2-C3-C4-O5 53°; C3-C4-O5-H16 -17°; C4-C6-C7-C8 -130°; hydrogen bond O5-H···O1 1.90 Å,0.51
3,H11-O1-C2-C3 -49°; O1-C2-C3-C4 73°; C2-C3-C4-O5 -60°; C3-C4-O5-H16 177°; C4-C6-C7-C8 -130°,1.04
4,H11-O1-C2-C3 170°; O1-C2-C3-C4 -68°; C2-C3-C4-O5 57°; C3-C4-O5-H16 -15°; C4-C6-C7-C8 54°; hydrogen bond O5-H···O1 1.89 Å,1.32
5,H11-O1-C2-C3 76°; O1-C2-C3-C4 66°; C2-C3-C4-O5 -53°; C3-C4-O5-H16 16°; C4-C6-C7-C8 82°; hydrogen bond O5-H···O1 1.91 Å,2.54

**OCC/C(O)=C\C1CCC1**

conformer,shape,ΔE (kcal/mol)
1,H11-O1-C2-C3 -54°; O1-C2-C3-C4 65°; C2-C3-C4-O5 80°; C3-C4-O5-H16 -176°; C4-C6-C7-C8 123°,0.00
2,H11-O1-C2-C3 168°; O1-C2-C3-C4 -68°; C2-C3-C4-O5 60°; C3-C4-O5-H16 -19°; C4-C6-C7-C8 130°; hydrogen bond O5-H···O1 1.91 Å,0.47
3,H11-O1-C2-C3 48°; O1-C2-C3-C4 -73°; C2-C3-C4-O5 62°; C3-C4-O5-H16 -178°; C4-C6-C7-C8 -129°,0.60